## Proton affinities, computed (gas phase, 298.15 K, from a machine-learned potential, ±0.5 kcal/mol)

### O=[N+]([O-])CN=CCBr

| ion formed | atom | proton affinity (kcal/mol) |
| --- | --- | --- |
| O=[N+]([O-])C[NH+]=CCBr | N | 203.2 |

### NC1CCCC(S)O1

| ion formed | atom | proton affinity (kcal/mol) |
| --- | --- | --- |
| [NH3+]C1CCCC(S)O1 | N | 216.8 |

### C#CC=CCNC(C)=O

| ion formed | atom | proton affinity (kcal/mol) |
| --- | --- | --- |
| C#CC=CCNC(C)=[OH+] | O | 215.9 |

### COCC1CSCS1

| ion formed | atom | proton affinity (kcal/mol) |
| --- | --- | --- |
| COCC1C[SH+]CS1 | S | 204.5 |
| C[OH+]CC1CSCS1 | O | 204.1 |
| COCC1CSC[SH+]1 | S | 203.7 |

### CPC(C)(C)C

| ion formed | atom | proton affinity (kcal/mol) |
| --- | --- | --- |
| C[PH2+]C(C)(C)C | P | 223.5 |

### COC=CSC

| ion formed | atom | proton affinity (kcal/mol) |
| --- | --- | --- |
| COC=C[SH+]C | S | 207.2 |
| C[OH+]C=CSC | O | 193.6 |

### Nc1ccc(F)o1

| ion formed | atom | proton affinity (kcal/mol) |
| --- | --- | --- |
| [NH3+]c1ccc(F)o1 | N | 199.5 |

### NC(=O)C=C=CCS

| ion formed | atom | proton affinity (kcal/mol) |
| --- | --- | --- |
| NC(=[OH+])C=C=CCS | O | 217.0 |

### c1nc2c(o1)CCNC2

| ion formed | atom | proton affinity (kcal/mol) |
| --- | --- | --- |
| c1nc2c(o1)CC[NH2+]C2 | N | 220.3 |
| c1[nH+]c2c(o1)CCNC2 | N | 217.5 |

### COC1CCC1=O

| ion formed | atom | proton affinity (kcal/mol) |
| --- | --- | --- |
| COC1CCC1=[OH+] | O | 196.6 |
| C[OH+]C1CCC1=O | O | 189.6 |

### CCN1CCOC(N)C1

| ion formed | atom | proton affinity (kcal/mol) |
| --- | --- | --- |
| CC[NH+]1CCOC(N)C1 | N | 228.3 |
| CCN1CCOC([NH3+])C1 | N | 218.4 |

### C=CC=CNCC=C

| ion formed | atom | proton affinity (kcal/mol) |
| --- | --- | --- |
| C=CC=C[NH2+]CC=C | N | 217.1 |